Calculated electron affinities of radicals (gas phase, 298.15 K, machine-learned potential, ±2 kJ/mol)

| radical | anion | electron affinity (kJ/mol) |
| --- | --- | --- |
| C=CC(C)(C)[CH]C(=O)O | C=CC(C)(C)[CH-]C(=O)O | 184.5 |
| C=CC(C)(C)CC([O])=O | C=CC(C)(C)CC(=O)[O-] | 335.4 |
| C=CC(C)(C)[CH]C(=O)OC | C=CC(C)(C)[CH-]C(=O)OC | 165.6 |
| C=CC(C)(C)[CH]C(C)=O | C=CC(C)(C)[CH-]C(C)=O | 187.2 |
| [CH2]C(=O)CC(C)(C)C=C | C=CC(C)(C)CC([CH2-])=O | 193.5 |
| C=CC(C)(C)[CH]C(N)=O | C=CC(C)(C)[CH-]C(N)=O | 162.3 |
| C=CC(C)(C)CC([NH])=O | C=CC(C)(C)CC([NH-])=O | 281.6 |
| C=CC(C)(C)[CH]C=O | C=CC(C)(C)[CH-]C=O | 192.1 |
| C=CC(C)(C)CC[NH] | C=CC(C)(C)CC[NH-] | 84.8 |
| C=CC(C)(C)C[NH] | C=CC(C)(C)C[NH-] | 90.6 |